## Computed bond strengths (isolated molecules, 298.15 K, some bonds left out, machine-learned potential, ±3 kJ/mol)

### O=C(NC(O)C(F)(F)F)c1ccccc1

bond: radicals formed, bond dissociation enthalpy (kJ/mol)
- C-N: O=[C]c1ccccc1 + [NH]C(O)C(F)(F)F, 409
- C-N: [NH]C(=O)c1ccccc1 + O[CH]C(F)(F)F, 397
- C-O: O=C(N[CH]C(F)(F)F)c1ccccc1 + [OH] (hydroxyl radical), 385
- C-C: O=C(N[CH]O)c1ccccc1 + F[C](F)F, 377
- C-F: O=C(NC(O)[C](F)F)c1ccccc1 + [F] (fluorine atom), 532
- C-C: O=[C]NC(O)C(F)(F)F + [c]1ccccc1 (phenyl radical), 436
- N-H: O=C([N]C(O)C(F)(F)F)c1ccccc1 + [H] (hydrogen atom), 456
- C-H: O=C(N[C](O)C(F)(F)F)c1ccccc1 + [H] (hydrogen atom), 384
- O-H: [O]C(NC(=O)c1ccccc1)C(F)(F)F + [H] (hydrogen atom), 461
- C-H: O=C(NC(O)C(F)(F)F)c1[c]cccc1 + [H] (hydrogen atom), 467
- C-H: O=C(NC(O)C(F)(F)F)c1c[c]ccc1 + [H] (hydrogen atom), 473
- C-H: O=C(NC(O)C(F)(F)F)c1cc[c]cc1 + [H] (hydrogen atom), 473

### O=C(NC(O)[N+](=O)[O-])c1ccccc1

- C-N: O=[C]c1ccccc1 + [NH]C(O)[N+](=O)[O-], 405
- C-N: [NH]C(=O)c1ccccc1 + O=[N+]([O-])[CH]O, 356
- C-O: O=C(N[CH][N+](=O)[O-])c1ccccc1 + [OH] (hydroxyl radical), 362
- C-C: O=[C]NC(O)[N+](=O)[O-] + [c]1ccccc1 (phenyl radical), 434
- N-H: O=C([N]C(O)[N+](=O)[O-])c1ccccc1 + [H] (hydrogen atom), 463
- C-H: O=C(N[C](O)[N+](=O)[O-])c1ccccc1 + [H] (hydrogen atom), 347
- C-H: O=C(NC(O)[N+](=O)[O-])c1[c]cccc1 + [H] (hydrogen atom), 465
- C-H: O=C(NC(O)[N+](=O)[O-])c1c[c]ccc1 + [H] (hydrogen atom), 474
- C-H: O=C(NC(O)[N+](=O)[O-])c1cc[c]cc1 + [H] (hydrogen atom), 473
- C-N: O=C(N[CH]O)c1ccccc1 + O=[N+][O-], 226

### O=C(NC(O)c1ccccc1)c1ccccc1

- C-N: O=[C]c1ccccc1 + [NH]C(O)c1ccccc1, 413
- C-N: [NH]C(=O)c1ccccc1 + O[CH]c1ccccc1, 359
- C-O: O=C(N[CH]c1ccccc1)c1ccccc1 + [OH] (hydroxyl radical), 350
- C-C: O=C(N[CH]O)c1ccccc1 + [c]1ccccc1 (phenyl radical), 407
- C-C: O=[C]NC(O)c1ccccc1 + [c]1ccccc1 (phenyl radical), 431
- N-H: O=C([N]C(O)c1ccccc1)c1ccccc1 + [H] (hydrogen atom), 455
- C-H: O=C(N[C](O)c1ccccc1)c1ccccc1 + [H] (hydrogen atom), 339
- O-H: [O]C(NC(=O)c1ccccc1)c1ccccc1 + [H] (hydrogen atom), 460
- C-H: O=C(NC(O)c1[c]cccc1)c1ccccc1 + [H] (hydrogen atom), 471
- C-H: O=C(NC(O)c1c[c]ccc1)c1ccccc1 + [H] (hydrogen atom), 472
- C-H: O=C(NC(O)c1cc[c]cc1)c1ccccc1 + [H] (hydrogen atom), 472
- C-H: O=C(NC(O)c1ccccc1)c1[c]cccc1 + [H] (hydrogen atom), 465
- C-H: O=C(NC(O)c1ccccc1)c1c[c]ccc1 + [H] (hydrogen atom), 472
- C-H: O=C(NC(O)c1ccccc1)c1cc[c]cc1 + [H] (hydrogen atom), 472